# Conformers of C#C[C@H]1CN[C@](NN)(C(=O)NCC(=O)O)O[C@H](F)C1, calculated (gas phase, atoms numbered as in the SMILES, hydrogens last, from a machine-learned potential, ±0.4 kJ/mol)

| conformer | shape | energy above the lowest (kJ/mol) |
| --- | --- | --- |
| 1 | N5-C6-N7-N8 -53°; C6-N7-N8-H26 -167°; N5-C6-C9-O10 -20°; C6-C9-N11-C12 177°; C9-N11-C12-C13 169°; hydrogen bond N5-H···O10 2.11 Å | 0.00 |
| 2 | N5-C6-N7-N8 -63°; C6-N7-N8-H26 -30°; N5-C6-C9-O10 50°; C6-C9-N11-C12 -176°; C9-N11-C12-C13 -179°; hydrogen bond N8-H···O10 2.17 Å | 10.66 |
| 3 | N5-C6-N7-N8 -54°; C6-N7-N8-H26 90°; N5-C6-C9-O10 -13°; C6-C9-N11-C12 -179°; C9-N11-C12-C13 167° | 11.76 |
| 4 | N5-C6-N7-N8 177°; C6-N7-N8-H26 -168°; N5-C6-C9-O10 -30°; C6-C9-N11-C12 172°; C9-N11-C12-C13 -76°; hydrogen bond N5-H···O10 2.14 Å | 12.98 |
| 5 | N5-C6-N7-N8 -49°; C6-N7-N8-H26 -89°; N5-C6-C9-O10 2°; C6-C9-N11-C12 6°; C9-N11-C12-C13 -170°; hydrogen bond N8-H···N5 2.27 Å | 13.16 |